Vibrations (calculated, isolated molecules, harmonic)

CS[C@H](c1ccccc1)C(C)C, C11H16S

Harmonic vibrations (cm^-1): 48, 55, 64, 92, 153, 159, 196, 219, 243, 252, 300, 324, 359, 406, 411, 436, 535, 615, 626, 712, 739, 757, 783, 856, 859, 867, 931, 936, 964, 978, 979, 987, 991, 1005, 1018, 1050, 1094, 1139, 1148, 1172, 1197, 1201, 1220, 1239, 1279, 1341, 1350, 1355, 1358, 1384, 1406, 1424, 1473, 1486, 1490, 1492, 1497, 1509, 1516, 1530, 1632, 1650, 3015, 3028, 3030, 3036, 3041, 3100, 3106, 3124, 3128, 3129, 3145, 3169, 3178, 3187, 3196, 3207
Zero-point energy: 152.0 kcal/mol
Entropy at 298.15 K (vibrations below 60 cm^-1 counted as 60): 475.0 J/(mol K)
Rotational constants (GHz): 1.140, 0.627, 0.489

C[S@](=O)[C@H](Br)CC[SiH3], C4H11BrOSSi

Harmonic vibrations (cm^-1): 44, 64, 80, 123, 147, 150, 196, 201, 254, 266, 310, 358, 510, 521, 601, 645, 691, 710, 768, 795, 942, 946, 956, 964, 965, 972, 983, 1090, 1106, 1140, 1197, 1199, 1270, 1329, 1337, 1380, 1457, 1459, 1471, 1474, 2242, 2251, 2257, 3031, 3041, 3048, 3076, 3093, 3098, 3155, 3166
Zero-point energy: 89.4 kcal/mol
Entropy at 298.15 K (vibrations below 60 cm^-1 counted as 60): 455.5 J/(mol K)
Rotational constants (GHz): 1.114, 0.644, 0.434

C[S@](=O)[C@@H](Br)CC[SiH3], C4H11BrOSSi

Harmonic vibrations (cm^-1): 50, 75, 76, 107, 140, 148, 202, 227, 248, 260, 339, 352, 452, 522, 614, 628, 677, 727, 773, 812, 944, 946, 954, 959, 964, 969, 1047, 1065, 1110, 1138, 1190, 1215, 1288, 1330, 1334, 1380, 1458, 1460, 1473, 1488, 2246, 2251, 2258, 3025, 3034, 3054, 3073, 3090, 3103, 3161, 3167
Zero-point energy: 89.5 kcal/mol
Entropy at 298.15 K (vibrations below 60 cm^-1 counted as 60): 456.0 J/(mol K)
Rotational constants (GHz): 1.040, 0.606, 0.427

CO[C@H]1CC[C@H](C=O)C1, C7H12O2

Harmonic vibrations (cm^-1): 30, 66, 90, 166, 220, 246, 307, 357, 390, 464, 618, 664, 723, 804, 861, 868, 922, 932, 962, 986, 1012, 1035, 1089, 1121, 1146, 1181, 1185, 1209, 1212, 1236, 1276, 1313, 1324, 1345, 1358, 1378, 1391, 1419, 1476, 1483, 1490, 1502, 1509, 1518, 1777, 2914, 2999, 3017, 3050, 3057, 3058, 3067, 3078, 3109, 3120, 3135, 3136
Zero-point energy: 114.9 kcal/mol
Entropy at 298.15 K (vibrations below 60 cm^-1 counted as 60): 397.7 J/(mol K)
Rotational constants (GHz): 4.065, 0.955, 0.904

NCCC[C@H](C=O)CC=O, C7H13NO2

Harmonic vibrations (cm^-1): 51, 68, 110, 120, 163, 172, 216, 244, 277, 296, 309, 337, 427, 515, 630, 675, 763, 809, 843, 859, 888, 921, 947, 971, 1028, 1046, 1068, 1105, 1129, 1151, 1169, 1207, 1239, 1291, 1302, 1353, 1372, 1380, 1384, 1398, 1412, 1420, 1433, 1447, 1481, 1498, 1520, 1676, 1758, 1774, 2946, 2950, 2988, 3027, 3027, 3038, 3053, 3071, 3075, 3083, 3089, 3499, 3584
Zero-point energy: 124.5 kcal/mol
Entropy at 298.15 K (vibrations below 60 cm^-1 counted as 60): 436.5 J/(mol K)
Rotational constants (GHz): 2.585, 0.751, 0.669